## Enthalpies of isomers, calculated (isolated molecules, 298.15 K, ±0.2 kcal/mol)

### C14H29N4OP

| isomer | enthalpy above the lowest of these (kcal/mol) |
| --- | --- |
| CN[C@H]1N[C@]2(/C=N\O)NCC[C@H](C)[C@H]2CC[C@@H]1P(C)C | 0.0 |
| CN[C@H]1N[C@]2(/C=N/O)NCC[C@@H](C)[C@@H]2CC[C@H]1P(C)C | 1.5 |
| CN[C@H]1N[C@]2(/C=N\O)NCC[C@@H](C)[C@@H]2CC[C@H]1P(C)C | 4.9 |
| CN[C@H]1N[C@]2(/C=N/O)NCC[C@@H](C)[C@H]2CC[C@@H]1P(C)C | 5.0 |

### C7H12BO3P

| isomer | enthalpy above the lowest of these (kcal/mol) |
| --- | --- |
| C=C/C=C(\B(O)O)C(=O)P(C)C | 0.0 |
| C=C/C=C(/B(O)O)C(=O)P(C)C | 2.2 |

### C7H9FO

| isomer | enthalpy above the lowest of these (kcal/mol) |
| --- | --- |
| C#CC/C=C/[C@H](O)CF | 0.0 |
| C#CC/C=C\[C@H](O)CF | 2.3 |